Relaxed molecules, calculated positions (bohr). Atoms in the order of the SMILES, hydrogens last

# CC/C=C/C=C/C=C\c1ccc(F)cc1

30
CC/C=C/C=C/C=C\c1ccc(F)cc1
C 9.764 -3.174 -3.177
C 7.905 -1.118 -3.986
C 6.622 0.074 -1.771
C 4.133 -0.034 -1.309
C 2.939 1.098 0.874
C 0.439 0.975 1.344
C -0.706 2.062 3.576
C -3.189 2.123 4.148
C -5.294 1.249 2.562
C -5.382 1.674 -0.045
C -7.399 0.823 -1.495
C -9.345 -0.452 -0.305
F -11.299 -1.283 -1.696
C -9.361 -0.869 2.275
C -7.335 0.004 3.693
H 11.172 -2.417 -1.878
H 8.776 -4.702 -2.213
H 10.751 -3.961 -4.801
H 6.485 -1.906 -5.256
H 8.925 0.332 -5.045
H 7.825 1.057 -0.426
H 2.911 -1.020 -2.632
H 4.158 2.098 2.189
H -0.761 -0.040 0.031
H 0.598 2.830 4.956
H -3.715 2.849 5.990
H -3.882 2.728 -0.944
H -7.486 1.153 -3.507
H -10.930 -1.850 3.135
H -7.321 -0.302 5.715

Double bonds: C3=C4, C5=C6, C7=C8
Aromatic bonds: C9:C10, C9:C15, C10:C11, C11:C12, C12:C14, C14:C15

Angles: C1–C2–C3 112°, C2–C3–C4 125°, C3–C4–C5 124°, C4–C5–C6 124°, C5–C6–C7 123°, C6–C7–C8 127°, C7–C8–C9 127°, C8–C9–C10 123°, C8–C9–C15 119°, C10–C9–C15 118°, C9–C10–C11 121°, C10–C11–C12 119°, C11–C12–F13 119°, C11–C12–C14 122°, F13–C12–C14 119°, C12–C14–C15 118°, C9–C15–C14 121°

C3=C4 E: C2 and C5 on opposite sides
C5=C6 E: C4 and C7 on opposite sides
C7=C8 Z: C6 and C9 on the same side

# O=[N+]([O-])c1ccc([C@H]2CC[C@@H]2O)cc1

25
O=[N+]([O-])c1ccc([C@H]2CC[C@@H]2O)cc1
O -8.341 3.013 3.626
N -7.786 1.058 2.527
O -9.226 -0.719 2.196
C -5.210 0.829 1.531
C -4.532 -1.363 0.263
C -2.093 -1.560 -0.678
C -0.354 0.401 -0.352
C 2.263 0.146 -1.387
C 4.535 1.443 -0.087
C 6.163 -0.859 -0.851
C 3.693 -2.376 -1.052
O 3.427 -4.308 -2.846
C -1.100 2.572 0.942
C -3.536 2.808 1.891
H -5.896 -2.859 0.032
H -1.518 -3.255 -1.665
H 2.280 0.626 -3.401
H 5.104 3.291 -0.778
H 4.264 1.528 1.951
H 7.609 -1.525 0.444
H 6.986 -0.583 -2.720
H 3.205 -3.213 0.765
H 3.967 -3.668 -4.455
H 0.235 4.097 1.213
H -4.143 4.474 2.894

Double bond: O1=N2
Aromatic bonds: C4:C5, C4:C14, C5:C6, C6:C7, C7:C13, C13:C14

Angles: O1–N2–O3 125°, O1–N2–C4 118°, O3–N2–C4 118°, N2–C4–C5 119°, N2–C4–C14 119°, C5–C4–C14 122°, C4–C5–C6 118°, C5–C6–C7 121°, C6–C7–C8 120°, C6–C7–C13 119°, C8–C7–C13 121°, C7–C8–C9 121°, C7–C8–C11 119°, C9–C8–C11 87°, C8–C9–C10 88°, C9–C10–C11 87°, C8–C11–C10 88°, C8–C11–O12 120°, C10–C11–O12 121°, C7–C13–C14 121°, C4–C14–C13 118°